**Computed reaction enthalpies from bond strengths (isolated molecules, 298.15 K, bond dissociation enthalpies in kJ/mol, machine-learned potential, ±2 kJ/mol)**

CC(C)(C)CC(N)(C#N)CCO + Br -> OCBr + CC(C)(C)CC(C)(N)C#N: ΔH 19.6 kJ/mol
  broken: C-C in CC(C)(C)CC(N)(C#N)CCO 372.2, Br-H in Br 364.7
  formed: C-Br in OCBr 287.5, C-H in CC(C)(C)CC(C)(N)C#N 429.8

CC(=O)NCCC(C)C(C)=O + OO -> CC(=O)NCO + CC(=O)C(C)CO: ΔH -222.6 kJ/mol
  broken: C-C in CC(=O)NCCC(C)C(C)=O 362.8, O-O in OO 209.5
  formed: C-O in CC(=O)NCO 389.3, C-O in CC(=O)C(C)CO 405.6